**Computed bond dissociation enthalpies of O=[N+]([O-])COc1cccc(S)c1 (isolated molecules, 298.15 K, ±0.5 kcal/mol)**

bond: radicals formed; bond dissociation enthalpy (kcal/mol)
C-N: O=[N+][O-] + [CH2]Oc1cccc(S)c1; 57.5
C-O: [CH2][N+](=O)[O-] + [O]c1cccc(S)c1; 65.5
S-H: O=[N+]([O-])COc1cccc([S])c1 + hydrogen atom ([H]); 80.9
C-S: O=[N+]([O-])COc1c[c]ccc1 + sulfanyl radical ([SH]); 87.8
C-H: O=[N+]([O-])[CH]Oc1cccc(S)c1 + hydrogen atom ([H]); 95.6
C-O: [O]C[N+](=O)[O-] + Sc1c[c]ccc1; 101.0
C-H: O=[N+]([O-])COc1c[c]cc(S)c1 + hydrogen atom ([H]); 113.0
C-H: O=[N+]([O-])COc1[c]ccc(S)c1 + hydrogen atom ([H]); 113.3
C-H: O=[N+]([O-])COc1cc[c]c(S)c1 + hydrogen atom ([H]); 114.0
C-H: O=[N+]([O-])COc1[c]c(S)ccc1 + hydrogen atom ([H]); 115.2